**Reaction energies (calculated, isolated molecules, 298.15 K, ±0.6 kcal/mol)**

reaction	type	heat of reaction (kcal/mol)	Gibbs energy of reaction (kcal/mol)
propyne, C#CC + CNCC(F)(F)F -> C#CCNCC(F)(F)F + methane, C	reverse of the exchange of groups with methane	-2.1	-0.7
C#CC(Cl)NCC(F)(F)F + hydrogen chloride, Cl -> C#CCNCC(F)(F)F + chlorine, ClCl	reverse of the chlorination of a saturated carbon	30.2	29.5
C#CCNC(Cl)C(N)=O + hydrogen chloride, Cl -> C#CCNCC(N)=O + chlorine, ClCl	reverse of the chlorination of a saturated carbon	30.7	30.4
C=CCNCC(N)=O -> C#CCNCC(N)=O + hydrogen, [H][H]	reverse of the hydrogenation of the C#C bond to C=C	41.3	32.4